Conformers, computed (gas phase, atoms numbered as in the SMILES, hydrogens last, from a machine-learned potential, ±0.4 kJ/mol)

N[C@H](CC=O)Cc1ccc(F)cc1

conformer,shape,energy above the lowest (kJ/mol)
1,H14-N1-C2-C3 -65°; N1-C2-C3-C4 169°; C2-C3-C4-O5 -3°; N1-C2-C6-C7 -65°; C2-C6-C7-C8 -78°,0.0
2,H14-N1-C2-C3 -62°; N1-C2-C3-C4 63°; C2-C3-C4-O5 2°; N1-C2-C6-C7 63°; C2-C6-C7-C8 -84°,0.2
3,H14-N1-C2-C3 -173°; N1-C2-C3-C4 -61°; C2-C3-C4-O5 2°; N1-C2-C6-C7 -60°; C2-C6-C7-C8 99°,0.5
4,H14-N1-C2-C3 59°; N1-C2-C3-C4 63°; C2-C3-C4-O5 3°; N1-C2-C6-C7 -173°; C2-C6-C7-C8 -110°,1.4
5,H14-N1-C2-C3 66°; N1-C2-C3-C4 170°; C2-C3-C4-O5 -2°; N1-C2-C6-C7 67°; C2-C6-C7-C8 -84°,2.9

CC(=O)[C@H](N)C(=O)OCCO

conformer,shape,energy above the lowest (kJ/mol)
1,C1-C2-C4-N5 171°; C2-C4-N5-H16 -69°; C2-C4-C6-O7 -96°; C4-C6-O8-C9 -179°; C6-O8-C9-C10 90°; hydrogen bond O11-H···O7 2.19 Å,0.0
2,C1-C2-C4-N5 60°; C2-C4-N5-H16 -143°; C2-C4-C6-O7 130°; C4-C6-O8-C9 178°; C6-O8-C9-C10 -90°,2.6
3,C1-C2-C4-N5 -143°; C2-C4-N5-H16 -153°; C2-C4-C6-O7 129°; C4-C6-O8-C9 -180°; C6-O8-C9-C10 -175°,2.9
4,C1-C2-C4-N5 177°; C2-C4-N5-H16 64°; C2-C4-C6-O7 -94°; C4-C6-O8-C9 171°; C6-O8-C9-C10 -81°,3.6
5,C1-C2-C4-N5 176°; C2-C4-N5-H16 -72°; C2-C4-C6-O7 -87°; C4-C6-O8-C9 -176°; C6-O8-C9-C10 -68°; hydrogen bond O11-H···O7 1.95 Å,5.4

CC(=O)O[C@H](CN(C)C)c1ccc(N)cc1

conformer,shape,energy above the lowest (kJ/mol)
1,C1-C2-O4-C5 172°; C2-O4-C5-C6 -101°; O4-C5-C6-N7 60°; C5-C6-N7-C8 -164°; O4-C5-C10-C11 45°,0.0
2,C1-C2-O4-C5 -180°; C2-O4-C5-C6 -85°; O4-C5-C6-N7 168°; C5-C6-N7-C8 -84°; O4-C5-C10-C11 45°,5.5
3,C1-C2-O4-C5 -176°; C2-O4-C5-C6 -157°; O4-C5-C6-N7 180°; C5-C6-N7-C8 -70°; O4-C5-C10-C11 -127°,6.3
4,C1-C2-O4-C5 -176°; C2-O4-C5-C6 -158°; O4-C5-C6-N7 83°; C5-C6-N7-C8 -67°; O4-C5-C10-C11 -121°,7.4